# Computed interaction energies of CC(C)/C=C/Br and Oc1ccccc1, Br···C (gas phase, molecules kept rigid in the shapes that they have in contact, zero with the same shapes far apart, machine-learned potential, ±0.4 kJ/mol)

distance (Å): interaction energy (kJ/mol)
3.61: -10.2
3.81: -18.1
4.01: -19.9
4.21: -18.8
4.41: -16.5
4.71: -12.8
5.01: -9.6
5.51: -5.9
6.01: -3.6
7.01: -1.5
8.01: -0.8
10.01: -0.2